Conformers of O=Cc1ccnc(Cc2ccccc2)n1 (calculated, isolated molecules, atoms numbered as in the SMILES, hydrogens last, machine-learned potential, ±0.4 kJ/mol)

conformer: shape | ΔE (kJ/mol)
1: O1-C2-C3-C4 -1°; N6-C7-C8-C9 88°; C7-C8-C9-C10 -84° | 0.00
2: O1-C2-C3-C4 -1°; N6-C7-C8-C9 88°; C7-C8-C9-C10 98° | 0.08
3: O1-C2-C3-C4 1°; N6-C7-C8-C9 -91°; C7-C8-C9-C10 -80° | 0.17
4: O1-C2-C3-C4 -1°; N6-C7-C8-C9 84°; C7-C8-C9-C10 -95° | 0.20